Computed bonds broken and formed (isolated molecules, 298.15 K, bond dissociation enthalpies in kJ/mol, ±2 kJ/mol)

COC(=O)CCBr + chloromethane, CCl → bromomethane, CBr + COC(=O)CCCl: ΔH -1.4 kJ/mol
  broken: Br-C in COC(=O)CCBr 295.0, C-Cl in chloromethane, CCl 349.7
  formed: Br-C in bromomethane, CBr 293.5, C-Cl in COC(=O)CCCl 352.6